Calculated geometry and vibrations of CC#CC/C=N/C, C6H9N (gas phase, Å, at the energy minimum)

16
CC#CC/C=N/C
C 0.61 3.11 1.75
C 0.79 1.95 0.87
C 0.95 1.00 0.16
C 1.11 -0.17 -0.71
C -0.18 -0.94 -0.85
N -0.22 -2.19 -0.65
C -1.50 -2.84 -0.81
H 0.87 4.03 1.22
H -0.42 3.19 2.09
H 1.25 3.03 2.63
H 1.42 0.16 -1.70
H 1.87 -0.84 -0.32
H -1.07 -0.37 -1.12
H -2.30 -2.15 -1.09
H -1.77 -3.34 0.12
H -1.41 -3.61 -1.58

Frequencies (harmonic, cm-1): 13, 53, 100, 187, 213, 224, 293, 330, 370, 455, 561, 758, 849, 984, 1043, 1058, 1060, 1090, 1142, 1167, 1169, 1239, 1317, 1391, 1421, 1444, 1470, 1490, 1493, 1494, 1508, 1733, 2322, 2998, 3014, 3037, 3049, 3096, 3109, 3119, 3122, 3123
Zero-point energy: 84.5 kcal/mol
Entropy at 298.15 K (vibrations below 60 cm^-1 counted as 60): 387.6 J/(mol K)
Rotational constants (GHz): 8.478, 0.933, 0.868